Computed positions (Å) and forces (eV/Å, ±0.009), one bond to hydrogen stretched or pressed. Atoms in the order of the SMILES, hydrogens last

molecule	bond	relaxed length (Å)	length (Å)	force on H, away from its neighbour (eV/Å)	energy above the relaxed shape (eV)
N#CCCC1CC1	C4–H10	1.092	0.960	6.329	0.365

N#CCCC1CC1

atom	x (Å)	y (Å)	z (Å)	Fx (eV/Å)	Fy (eV/Å)	Fz (eV/Å)
N1	-0.318	2.635	2.184	-0.011	0.010	0.016
C2	0.131	2.233	1.197	0.025	0.002	-0.002
C3	0.669	1.698	-0.054	-0.031	0.029	0.063
C4	-0.268	0.656	-0.673	-2.373	1.772	5.236
C5	-0.450	-0.543	0.213	-0.060	0.002	0.157
C6	-0.781	-1.871	-0.399	-0.005	0.021	-0.008
C7	0.586	-1.631	0.184	-0.009	0.013	-0.017
H8	1.638	1.248	0.161	-0.004	-0.002	-0.007
H9	0.834	2.531	-0.737	-0.007	-0.007	0.002
H10	0.109	0.378	-1.511	2.502	-1.838	-5.515
H11	-1.231	1.120	-0.889	-0.047	0.031	0.094
H12	-0.895	-0.336	1.178	0.001	-0.023	-0.007
H13	-0.866	-1.914	-1.475	0.006	-0.011	0.002
H14	-1.453	-2.523	0.137	0.005	-0.001	-0.012
H15	1.408	-1.517	-0.510	0.001	-0.008	0.005
H16	0.838	-2.127	1.109	0.005	0.008	-0.006